Computed positions (Å), a relaxed molecule. Atoms in the order of the SMILES, hydrogens last

atom	x (Å)	y (Å)	z (Å)
C1	-0.507	2.755	1.095
C2	0.295	1.946	0.697
C3	1.367	1.093	0.224
O4	2.516	1.496	0.312
C5	1.100	-0.228	-0.397
N6	2.232	-0.734	-1.014
C7	-0.082	-0.900	-0.424
C8	-1.362	-0.564	0.152
C9	-2.428	-1.369	0.013
H10	-1.226	3.455	1.444
H11	2.278	-1.736	-1.088
H12	3.085	-0.303	-0.695
H13	-0.060	-1.854	-0.944
H14	-1.465	0.351	0.713
H15	-2.363	-2.295	-0.542
H16	-3.381	-1.115	0.451

SMILES: C#CC(=O)/C(N)=C\C=C